# Enthalpies of homolysis (computed, isolated molecules, 298.15 K, ±2 kJ/mol)

## C#CCCCOC=O

bond	radicals formed	enthalpy of homolysis (kJ/mol)
C-H	[C]#CCCCOC=O + hydrogen atom, [H]	557.8
C-C	[C]#C + [CH2]CCOC=O	525.9
C-H	C#CC[CH]COC=O + hydrogen atom, [H]	422.9
C-O	C#CCCC[O] + formyl radical, [CH]=O	418.0
C-H	C#CCC[CH]OC=O + hydrogen atom, [H]	414.1
C-H	C#CCCCO[C]=O + hydrogen atom, [H]	413.8
C-O	C#CCC[CH2] + [O]C=O	387.1
C-C	C#CC[CH2] + [CH2]OC=O	380.7
C-H	C#C[CH]CCOC=O + hydrogen atom, [H]	376.2
C-C	C#C[CH2] + [CH2]COC=O	334.5

## C=C(C)CCOC=O

bond	radicals formed	enthalpy of homolysis (kJ/mol)
C-H	[CH]=C(C)CCOC=O + hydrogen atom, [H]	469.5
C-O	C=C(C)CC[O] + formyl radical, [CH]=O	420.3
C-C	C=[C]CCOC=O + methyl radical, [CH3]	418.7
C-C	C=[C]C + [CH2]COC=O	416.5
C-H	C=C(C)CCO[C]=O + hydrogen atom, [H]	414.5
C-H	C=C(C)C[CH]OC=O + hydrogen atom, [H]	413.4
C-O	[CH2]CC(=C)C + [O]C=O	387.0
C-H	[CH2]C(=C)CCOC=O + hydrogen atom, [H]	371.0
C-H	C=C(C)[CH]COC=O + hydrogen atom, [H]	370.0
C-C	[CH2]C(=C)C + [CH2]OC=O	321.6

## CC#CCCOC=O

bond	radicals formed	enthalpy of homolysis (kJ/mol)
C-C	methyl radical, [CH3] + [C]#CCCOC=O	526.2
C-C	[C]#CC + [CH2]COC=O	522.5
C-O	CC#CCC[O] + formyl radical, [CH]=O	416.0
C-H	CC#CC[CH]OC=O + hydrogen atom, [H]	415.3
C-H	CC#CCCO[C]=O + hydrogen atom, [H]	414.0
C-O	[CH2]CC#CC + [O]C=O	387.4
C-H	[CH2]C#CCCOC=O + hydrogen atom, [H]	381.4
C-H	CC#C[CH]COC=O + hydrogen atom, [H]	374.0
C-C	[CH2]C#CC + [CH2]OC=O	326.9

## CC(=O)NCCOC=O

bond	radicals formed	enthalpy of homolysis (kJ/mol)
N-H	CC(=O)[N]CCOC=O + hydrogen atom, [H]	454.0
C-H	CC(=O)NC[CH]OC=O + hydrogen atom, [H]	418.0
C-O	CC(=O)NCC[O] + formyl radical, [CH]=O	416.1
C-H	CC(=O)NCCO[C]=O + hydrogen atom, [H]	412.1
C-H	[CH2]C(=O)NCCOC=O + hydrogen atom, [H]	411.9
C-N	acetyl radical, C[C]=O + [NH]CCOC=O	407.1
C-N	CC([NH])=O + [CH2]COC=O	406.2
C-O	[CH2]CNC(C)=O + [O]C=O	389.7
C-H	CC(=O)N[CH]COC=O + hydrogen atom, [H]	378.2
C-C	methyl radical, [CH3] + O=[C]NCCOC=O	372.2
C-C	[CH2]NC(C)=O + [CH2]OC=O	351.8

## CC(=O)OCCOC=O

bond	radicals formed	enthalpy of homolysis (kJ/mol)
C-O	acetyl radical, C[C]=O + [O]CCOC=O	423.8
C-O	CC(=O)OCC[O] + formyl radical, [CH]=O	422.6
C-H	CC(=O)OCCO[C]=O + hydrogen atom, [H]	415.3
C-H	CC(=O)OC[CH]OC=O + hydrogen atom, [H]	415.2
C-H	[CH2]C(=O)OCCOC=O + hydrogen atom, [H]	414.9
C-H	CC(=O)O[CH]COC=O + hydrogen atom, [H]	413.5
C-C	methyl radical, [CH3] + O=[C]OCCOC=O	399.7
C-O	[CH2]COC(C)=O + [O]C=O	388.6
C-O	CC([O])=O + [CH2]COC=O	376.1
C-C	[CH2]OC(C)=O + [CH2]OC=O	375.1

## CC(C)(C)CCOC=O

bond	radicals formed	enthalpy of homolysis (kJ/mol)
C-H	[CH2]C(C)(C)CCOC=O + hydrogen atom, [H]	425.9
C-O	CC(C)(C)CC[O] + formyl radical, [CH]=O	418.4
C-H	CC(C)(C)[CH]COC=O + hydrogen atom, [H]	415.9
C-H	CC(C)(C)CCO[C]=O + hydrogen atom, [H]	413.6
C-H	CC(C)(C)C[CH]OC=O + hydrogen atom, [H]	405.4
C-O	[CH2]CC(C)(C)C + [O]C=O	381.8
C-C	[CH2]C(C)(C)C + [CH2]OC=O	373.2
C-C	tert-butyl radical, C[C](C)C + [CH2]COC=O	362.6
C-C	methyl radical, [CH3] + C[C](C)CCOC=O	361.8

## COC(=O)CCOC=O

bond	radicals formed	enthalpy of homolysis (kJ/mol)
C-O	methoxy radical, C[O] + O=[C]CCOC=O	422.6
C-O	COC(=O)CC[O] + formyl radical, [CH]=O	418.9
C-H	[CH2]OC(=O)CCOC=O + hydrogen atom, [H]	417.0
C-H	COC(=O)CCO[C]=O + hydrogen atom, [H]	415.1
C-H	COC(=O)C[CH]OC=O + hydrogen atom, [H]	415.0
C-H	COC(=O)[CH]COC=O + hydrogen atom, [H]	402.1
C-C	CO[C]=O + [CH2]COC=O	394.1
C-O	[CH2]CC(=O)OC + [O]C=O	383.1
C-O	methyl radical, [CH3] + [O]C(=O)CCOC=O	370.6
C-C	[CH2]C(=O)OC + [CH2]OC=O	359.0

## COCCCOC=O

bond	radicals formed	enthalpy of homolysis (kJ/mol)
C-H	COC[CH]COC=O + hydrogen atom, [H]	426.0
C-O	COCCC[O] + formyl radical, [CH]=O	417.2
C-H	COCC[CH]OC=O + hydrogen atom, [H]	413.5
C-H	COCCCO[C]=O + hydrogen atom, [H]	413.0
C-H	[CH2]OCCCOC=O + hydrogen atom, [H]	403.2
C-H	CO[CH]CCOC=O + hydrogen atom, [H]	399.4
C-O	[CH2]CCOC + [O]C=O	387.9
C-C	[CH2]COC + [CH2]OC=O	380.6
C-C	[CH2]OC + [CH2]COC=O	368.5
C-O	methoxy radical, C[O] + [CH2]CCOC=O	362.3
C-O	methyl radical, [CH3] + [O]CCCOC=O	351.9